Geometry (computed, isolated molecules, Å, at the energy minimum):

O=S(=O)(N[C@H]1CC[C@@H](OCc2ccncn2)C1)c1ccccc1, C16H19N3O3S

Rotational constants (GHz): 0.328, 0.169, 0.148

42
O=S(=O)(N[C@H]1CC[C@@H](OCc2ccncn2)C1)c1ccccc1
O 1.83 0.89 2.60
C 0.11 1.19 -2.47
C 1.05 -0.89 -1.63
C -4.59 2.07 1.02
O 3.74 0.06 1.21
C 2.51 -2.56 1.16
C 0.48 -1.72 2.17
C -0.03 -3.01 2.22
C 1.75 -1.51 1.64
C -2.66 1.95 -0.17
H 0.66 1.03 0.33
C -2.01 1.60 -1.47
H -0.09 -0.88 2.56
H -2.39 0.63 -1.79
H 2.99 0.08 -1.19
C 1.58 1.43 -2.17
N -3.99 1.78 -0.13
H -0.95 -0.73 -2.56
C -2.69 2.66 2.09
H -0.26 1.75 -3.34
H -2.30 2.34 -2.23
C -1.96 2.41 0.94
N 1.63 0.79 0.18
H -1.01 -3.19 2.63
C 0.73 -4.08 1.73
C 1.93 0.31 -1.18
C 2.00 -3.85 1.22
H 0.39 -0.55 -3.68
H 3.50 -2.37 0.77
H 1.78 2.42 -1.77
H -0.89 2.57 0.91
S 2.35 0.15 1.49
N -4.02 2.50 2.14
H 2.15 1.29 -3.09
H 2.59 -4.68 0.86
O -0.61 1.59 -1.31
H 0.53 -1.31 -0.77
H 0.33 -5.08 1.77
H 1.66 -1.68 -2.05
H -2.21 3.01 2.99
C 0.06 -0.33 -2.67
H -5.66 1.94 1.04

O=S(=O)(N[C@H]1CC[C@@H](S(=O)(=O)c2cccnc2)C1)c1cnsc1, C13H15N3O4S3

Rotational constants (GHz): 0.296, 0.196, 0.139

38
O=S(=O)(N[C@H]1CC[C@@H](S(=O)(=O)c2cccnc2)C1)c1cnsc1
C 0.65 1.18 -0.02
H -0.43 2.93 0.75
C 2.01 1.00 2.04
N -0.95 1.31 1.91
N -3.17 -1.02 -1.37
H 2.71 0.42 0.04
S -2.53 1.53 1.61
H 1.28 -3.09 -4.44
C 1.80 0.39 0.64
C 0.05 -2.62 -2.74
H -0.74 0.33 2.09
H -0.09 0.55 -0.50
C 0.05 2.03 1.11
H 1.06 1.84 -0.78
H 1.56 0.36 2.80
H -2.87 2.50 -1.29
C 2.47 -2.12 -1.58
C 1.26 -2.76 -3.41
H 0.99 2.73 2.95
S 1.42 -1.34 0.81
C 1.30 -1.93 -0.84
C -2.93 1.44 -1.13
O 0.10 -1.45 1.40
O 2.54 -1.97 1.45
O -2.74 2.93 1.43
O -3.23 0.77 2.59
H 1.88 3.08 1.46
S -3.16 0.30 -2.36
C 0.07 -2.18 -1.42
H -0.89 -2.83 -3.23
C -2.85 0.77 0.06
H 3.06 1.09 2.28
N 2.45 -2.53 -2.85
C -3.00 -0.63 -0.13
C 1.27 2.34 1.98
H 3.44 -1.96 -1.13
H -0.84 -2.06 -0.85
H -2.98 -1.36 0.67